Calculated bond lengths and angles (gas phase, atoms numbered as in the SMILES, hydrogens last)

**CSCc1cccc(B(O)O)c1**

bond     length (Å)
C1-S2    1.799
S2-C3    1.813
C3-C4    1.502
C4:C5    1.391
C5:C6    1.393
C6:C7    1.387
C7:C8    1.403
C8-B9    1.565
B9-O10   1.361
B9-O11   1.366
C8:C12   1.395
C12:C4   1.395
C1-H13   1.088
C1-H14   1.087
C1-H15   1.089
C3-H16   1.090
C3-H17   1.090
C5-H18   1.083
C6-H19   1.081
C7-H20   1.081
O10-H21  0.959
O11-H22  0.957
C12-H23  1.086

angle       value (degrees)
C1-S2-C3    99.2
S2-C3-C4    113.6
C3-C4-C5    120.7
C3-C4-C12   120.7
C5-C4-C12   118.6
C4-C5-C6    120.6
C5-C6-C7    120.0
C6-C7-C8    120.8
C7-C8-B9    119.9
C7-C8-C12   118.0
B9-C8-C12   122.0
C8-B9-O10   118.3
C8-B9-O11   124.0
O10-B9-O11  117.7

**CC(=O)OCNCCO**

bond    length (Å)
C1-C2   1.499
C2=O3   1.205
C2-O4   1.344
O4-C5   1.457
C5-N6   1.415
N6-C7   1.461
C7-C8   1.514
C8-O9   1.411
C1-H10  1.087
C1-H11  1.088
C1-H12  1.084
C5-H13  1.087
C5-H14  1.087
N6-H15  1.012
C7-H16  1.091
C7-H17  1.094
C8-H18  1.088
C8-H19  1.097
O9-H20  0.963

angle     value (degrees)
C1-C2-O3  125.5
C1-C2-O4  111.4
O3-C2-O4  123.2
C2-O4-C5  114.7
O4-C5-N6  110.0
C5-N6-C7  115.3
N6-C7-C8  108.7
C7-C8-O9  111.2